## Computed conformers (gas phase, atoms numbered as in the SMILES, hydrogens last, ±0.4 kJ/mol)

### C=C[C@@H](Cl)O/C=C/c1ccco1

conformer	shape	ΔE (kJ/mol)
1	C1-C2-C3-Cl4 112°; C2-C3-O5-C6 165°; C3-O5-C6-C7 6°; C6-C7-C8-C9 -180°	0.00
2	C1-C2-C3-Cl4 112°; C2-C3-O5-C6 171°; C3-O5-C6-C7 -174°; C6-C7-C8-C9 -180°	1.55
3	C1-C2-C3-Cl4 -124°; C2-C3-O5-C6 169°; C3-O5-C6-C7 -180°; C6-C7-C8-C9 -180°	1.60
4	C1-C2-C3-Cl4 9°; C2-C3-O5-C6 161°; C3-O5-C6-C7 6°; C6-C7-C8-C9 -178°	4.02
5	C1-C2-C3-Cl4 -137°; C2-C3-O5-C6 -63°; C3-O5-C6-C7 175°; C6-C7-C8-C9 -180°	5.15

### C[C@@H](OC(F)(F)F)[C@]1(F)CCCN1

conformer	shape	ΔE (kJ/mol)
1	C1-C2-O3-C4 -102°; C2-O3-C4-F5 56°; C1-C2-C8-F9 -59°	0.00
2	C1-C2-O3-C4 -111°; C2-O3-C4-F5 -60°; C1-C2-C8-F9 56°	0.61
3	C1-C2-O3-C4 -105°; C2-O3-C4-F5 58°; C1-C2-C8-F9 174°	2.12
4	C1-C2-O3-C4 -154°; C2-O3-C4-F5 22°; C1-C2-C8-F9 55°	9.11

### C/N=C\O

conformer	shape	ΔE (kJ/mol)
1	N2-C3-O4-H9 -1°	0.00
2	N2-C3-O4-H9 -180°	2.61

### C[Si](C)(C)[C@@H]1CC[C@@H]([N+](=O)[O-])C1=O

conformer	shape	ΔE (kJ/mol)
1	C1-Si2-C5-C6 -171°; C7-C8-N9-O10 42°	0.00
2	C1-Si2-C5-C6 180°; C7-C8-N9-O10 62°	1.12

### C=C[C@@H](O/C=C/C(C)C)c1ccc(Cl)cc1

conformer	shape	ΔE (kJ/mol)
1	C1-C2-C3-O4 1°; C2-C3-O4-C5 -167°; C3-O4-C5-C6 -1°; C5-C6-C7-C8 122°; C2-C3-C10-C11 -82°	0.00
2	C1-C2-C3-O4 123°; C2-C3-O4-C5 -166°; C3-O4-C5-C6 -3°; C5-C6-C7-C8 3°; C2-C3-C10-C11 88°	0.65
3	C1-C2-C3-O4 0°; C2-C3-O4-C5 -171°; C3-O4-C5-C6 -161°; C5-C6-C7-C8 115°; C2-C3-C10-C11 -75°	2.85
4	C1-C2-C3-O4 0°; C2-C3-O4-C5 -172°; C3-O4-C5-C6 167°; C5-C6-C7-C8 -118°; C2-C3-C10-C11 -73°	3.56
5	C1-C2-C3-O4 122°; C2-C3-O4-C5 -69°; C3-O4-C5-C6 -157°; C5-C6-C7-C8 117°; C2-C3-C10-C11 70°	4.33

### CC(C)C/N=C/N

conformer	shape	ΔE (kJ/mol)
1	C1-C2-C4-N5 176°; C2-C4-N5-C6 -118°; N5-C6-N7-H18 153°	0.00
2	C1-C2-C4-N5 60°; C2-C4-N5-C6 123°; N5-C6-N7-H18 154°	0.09
3	C1-C2-C4-N5 -63°; C2-C4-N5-C6 -123°; N5-C6-N7-H18 -16°	0.49